## Vibrations of CC/C(C)=C\CC(=O)O, C7H12O2 (computed, gas phase, harmonic)

Frequencies (harmonic, cm-1): 32, 41, 66, 106, 188, 219, 231, 282, 316, 390, 427, 494, 568, 592, 628, 738, 785, 801, 850, 917, 938, 992, 1019, 1052, 1059, 1106, 1134, 1146, 1226, 1263, 1301, 1304, 1342, 1383, 1395, 1415, 1420, 1480, 1488, 1497, 1507, 1508, 1522, 1724, 1817, 3027, 3040, 3041, 3077, 3086, 3089, 3116, 3126, 3127, 3144, 3158, 3768
Zero-point energy: 113.7 kcal/mol
Entropy at 298.15 K (vibrations below 60 cm^-1 counted as 60): 423.7 J/(mol K)
Rotational constants (GHz): 2.523, 0.954, 0.791